A distorted molecule: calculated positions (bohr) and forces (hartree/bohr, ±0.00018); atoms in the order of the SMILES, hydrogens last

O[C@@H](Br)c1ccccc1:

Energy above the relaxed shape: 0.1891 hartree

atom x y z Fx Fy Fz
O1 3.398 0.460 4.160 0.0390 -0.0406 -0.0051
C2 2.616 -1.211 2.289 0.0064 -0.0291 0.0518
Br3 0.619 -4.104 4.256 0.0040 0.0041 -0.0040
C4 0.750 -0.114 0.702 0.2978 -0.3734 -0.1454
C5 -0.661 1.406 0.971 -0.3249 0.4298 0.1689
C6 -2.476 2.437 -0.663 -0.0596 0.1285 0.0723
C7 -2.839 1.768 -2.964 -0.0048 -0.0732 -0.0778
C8 -1.332 -0.454 -3.380 0.0033 -0.0277 -0.0888
C9 0.480 -1.324 -1.750 -0.0163 0.0008 -0.0103
H10 4.712 -0.515 5.133 -0.0258 0.0241 -0.0138
H11 3.872 -2.648 1.364 0.0008 0.0300 0.0110
H12 -0.658 2.569 2.892 0.0000 -0.0256 -0.0355
H13 -3.710 4.376 -0.104 0.0382 -0.0572 -0.0002
H14 -4.300 2.255 -4.419 0.0197 0.0053 0.0232
H15 -1.586 -1.375 -5.479 0.0110 0.0163 0.0586
H16 1.464 -3.011 -2.189 0.0112 -0.0119 -0.0051